Calculated forces (kJ/mol/nm, ±9) and positions (nm), distorted molecules. Atoms in the order of the SMILES, hydrogens last

# CSCNC(=O)[C@@H](N)N(C)C

Energy above the relaxed shape: 517.0 kJ/mol

atom Fx Fy Fz x y z
C1 -1815 2307 1184 0.0211 -0.2925 -0.1486
S2 938 202 131 -0.1614 -0.2487 -0.1899
C3 4947 -11865 -405 -0.2185 -0.1774 -0.0224
N4 5224 14217 1028 -0.1485 -0.0839 0.0171
C5 1004 111 3844 -0.0346 -0.0694 0.0851
O6 -867 64 -1426 0.0268 -0.1570 0.1478
C7 1271 -3511 -4214 0.0108 0.0869 0.1281
N8 -2640 7669 1573 0.1541 0.0617 0.1703
N9 377 21 4765 -0.0044 0.1688 -0.0046
C10 -59 -1281 -1934 0.0186 0.3102 0.0384
C11 1689 -510 -1409 0.0929 0.1273 -0.0969
H12 -1351 -1688 452 0.0878 -0.1989 -0.1314
H13 683 -1258 -1605 0.0507 -0.3279 -0.2411
H14 1112 536 -172 0.0024 -0.3687 -0.0714
H15 -1937 1813 -1799 -0.1816 -0.2698 0.0558
H16 -7535 1090 -812 -0.3083 -0.1572 -0.0396
H17 -152 -3805 1067 -0.1572 0.0323 -0.0273
H18 -43 -148 879 -0.0601 0.1352 0.1923
H19 -133 -2651 1052 0.1747 -0.0274 0.1979
H20 867 -2667 -2274 0.1564 0.1356 0.2561
H21 -1429 299 523 -0.0404 0.3376 0.1211
H22 1037 189 -413 0.1176 0.3232 0.0770
H23 285 948 571 -0.0039 0.3606 -0.0557
H24 191 -1330 -84 0.0634 0.0305 -0.1289
H25 -1563 97 760 0.2065 0.1301 -0.0829
H26 -101 1153 -1281 0.0753 0.1806 -0.1857

Bond to hydrogen, length, relaxed length, force on H away from its neighbour:
C1–H12 0.1162 0.1086 -2068
C1–H13 0.1034 0.1087 2063
C1–H14 0.1101 0.1087 -681
C3–H15 0.1265 0.1086 -3000
C3–H16 0.0936 0.1088 7611
N4–H17 0.1247 0.1010 -3915
C7–H18 0.1072 0.1096 488
N8–H19 0.0955 0.1013 2748
N8–H20 0.1133 0.1010 -3445
C10–H21 0.1052 0.1089 1290
C10–H22 0.1071 0.1098 833
C10–H23 0.1091 0.1088 -113
C11–H24 0.1061 0.1090 1185
C11–H25 0.1145 0.1093 -1455
C11–H26 0.1051 0.1088 1685

# C[Si](C)(C)CC(=O)/C=C\C(=O)O

Energy above the relaxed shape: 339.3 kJ/mol

atom Fx Fy Fz x y z
C1 -1671 1028 2099 -0.2165 0.2312 0.1167
Si2 4134 3898 -7773 -0.1324 0.0902 0.0601
C3 -1481 -2200 430 -0.2107 -0.0389 -0.0279
C4 -648 -909 1654 -0.0518 0.1975 -0.1410
C5 387 -550 1485 0.0376 0.0678 0.1202
C6 -78 -217 -539 0.1294 -0.0226 0.0470
O7 -280 -2 441 0.2192 0.0225 -0.0234
C8 43 54 -21 0.1022 -0.1682 0.0600
C9 -49 4 30 0.1640 -0.2728 0.0023
C10 66 36 -49 0.2786 -0.2845 -0.0940
O11 -20 3 24 0.3105 -0.3951 -0.1304
O12 -33 -30 34 0.3410 -0.1759 -0.1364
H13 263 -408 -116 -0.1603 0.3208 0.1431
H14 154 -367 -107 -0.3054 0.2627 0.0619
H15 -853 840 935 -0.2496 0.1837 0.2092
H16 260 341 289 -0.1519 -0.1091 -0.0872
H17 137 306 239 -0.2992 -0.0128 -0.0859
H18 -803 -1258 -205 -0.2445 -0.0908 0.0621
H19 -166 -46 83 -0.1353 0.2272 -0.2046
H20 4 24 177 0.0063 0.2867 -0.1176
H21 3 -140 75 0.0123 0.1307 -0.1986
H22 1040 -435 951 0.0013 0.0222 0.2123
H23 -430 81 -126 0.0897 0.1609 0.1428
H24 -1 -39 25 0.0198 -0.1921 0.1261
H25 -5 1 -6 0.1265 -0.3713 0.0268
H26 24 -15 -29 0.3009 -0.0948 -0.0969

Bond to hydrogen, length, relaxed length, force on H away from its neighbour:
C1–H13 0.1090 0.1090 -228
C1–H14 0.1091 0.1091 -178
C1–H15 0.1091 0.1091 686
C3–H16 0.1091 0.1091 -236
C3–H17 0.1090 0.1090 -165
C3–H18 0.1093 0.1093 677
C4–H19 0.1091 0.1091 66
C4–H20 0.1090 0.1090 60
C4–H21 0.1090 0.1090 48
C5–H22 0.1090 0.1090 639
C5–H23 0.1091 0.1091 -162
C8–H24 0.1083 0.1083 25
C9–H25 0.1082 0.1082 -1
O12–H26 0.0987 0.0987 -34

# CC(=O)/C=C\C=C\[SiH3]

Energy above the relaxed shape: 637.0 kJ/mol

atom Fx Fy Fz x y z
C1 15080 -8498 -5128 0.2876 -0.1435 -0.1393
C2 -17745 5128 2514 0.1797 -0.0910 -0.1075
O3 4786 391 1431 0.0631 -0.1046 -0.1724
C4 6592 -2069 1580 0.1562 -0.0320 0.0319
C5 -6303 1553 -4748 0.0647 0.0149 0.1098
C6 4811 -6564 -8348 -0.0765 0.0588 0.0570
C7 -1560 2722 6222 -0.1820 0.1036 0.1070
Si8 701 797 -481 -0.3495 0.1351 0.0427
H9 -1568 1440 3396 0.3107 -0.1937 -0.2589
H10 -74 2954 -1981 0.3015 -0.2486 -0.0623
H11 -2176 -1050 732 0.3893 -0.0818 -0.1349
H12 -1729 396 -2183 0.2533 -0.0497 0.1066
H13 1698 1438 5362 0.0552 0.0631 0.1939
H14 332 1961 2804 -0.0886 0.0020 -0.0585
H15 -1817 94 -1318 -0.1436 0.1300 0.2172
H16 -86 -144 -606 -0.3473 0.0893 -0.0942
H17 -758 -399 664 -0.4481 0.0616 0.1138
H18 -183 -150 90 -0.3727 0.2815 0.0457

Bond to hydrogen, length, relaxed length, force on H away from its neighbour:
C1–H9 0.1317 0.1085 -3906
C1–H10 0.1310 0.1091 -3541
C1–H11 0.1190 0.1091 -2376
C4–H12 0.1238 0.1083 -2730
C5–H13 0.0974 0.1085 5176
C6–H14 0.1293 0.1081 -3398
C7–H15 0.1196 0.1088 -1776
Si8–H16 0.1444 0.1474 619
Si8–H17 0.1421 0.1477 1065
Si8–H18 0.1483 0.1477 -118